Vibrations (computed, gas phase, harmonic)

O=CC/C=C\c1cccc(C=O)c1, C11H10O2:

Harmonic vibrations (cm^-1): 25, 57, 72, 114, 143, 167, 204, 213, 245, 291, 408, 444, 449, 480, 536, 641, 659, 681, 713, 743, 754, 780, 820, 911, 932, 944, 980, 994, 1002, 1015, 1023, 1035, 1080, 1110, 1164, 1186, 1231, 1252, 1265, 1312, 1332, 1351, 1416, 1418, 1433, 1457, 1478, 1517, 1630, 1650, 1698, 1754, 1786, 2934, 2935, 3009, 3059, 3154, 3176, 3182, 3187, 3206, 3215
Zero-point energy: 113.0 kcal/mol
Entropy at 298.15 K (vibrations below 60 cm^-1 counted as 60): 458.2 J/(mol K)
Rotational constants (GHz): 1.239, 0.447, 0.348

O=CC/C=C\c1cccc(Cl)c1, C10H9ClO:

Harmonic vibrations (cm^-1): 32, 69, 78, 135, 146, 193, 252, 270, 351, 415, 430, 465, 473, 509, 575, 661, 698, 741, 754, 807, 820, 867, 905, 938, 994, 1001, 1006, 1014, 1042, 1095, 1108, 1127, 1191, 1210, 1220, 1265, 1292, 1322, 1340, 1421, 1427, 1458, 1480, 1517, 1614, 1642, 1692, 1777, 2930, 3039, 3132, 3149, 3170, 3194, 3196, 3211, 3217
Zero-point energy: 101.6 kcal/mol
Entropy at 298.15 K (vibrations below 60 cm^-1 counted as 60): 440.1 J/(mol K)
Rotational constants (GHz): 2.085, 0.373, 0.325

O=CC/C=C\c1cccc(O)c1, C10H10O2:

Harmonic vibrations (cm^-1): 45, 74, 90, 127, 167, 235, 263, 302, 397, 417, 437, 470, 493, 510, 536, 598, 674, 708, 746, 763, 812, 821, 902, 906, 959, 988, 996, 1006, 1015, 1044, 1095, 1102, 1177, 1190, 1213, 1219, 1273, 1293, 1296, 1353, 1366, 1422, 1440, 1477, 1489, 1542, 1646, 1656, 1689, 1772, 2936, 3041, 3130, 3148, 3171, 3182, 3195, 3198, 3213, 3825
Zero-point energy: 110.4 kcal/mol
Entropy at 298.15 K (vibrations below 60 cm^-1 counted as 60): 432.0 J/(mol K)
Rotational constants (GHz): 1.446, 0.675, 0.477

O=CC/C=C/c1cccc([N+](=O)[O-])c1, C10H9NO3:

Harmonic vibrations (cm^-1): 21, 43, 55, 77, 108, 153, 172, 197, 267, 294, 317, 379, 427, 433, 525, 544, 620, 675, 696, 711, 718, 749, 820, 834, 849, 912, 928, 936, 949, 988, 1006, 1017, 1032, 1106, 1120, 1125, 1188, 1216, 1241, 1299, 1321, 1339, 1340, 1376, 1387, 1417, 1448, 1471, 1522, 1592, 1626, 1667, 1714, 1783, 2934, 3007, 3070, 3146, 3178, 3194, 3210, 3221, 3240
Zero-point energy: 108.6 kcal/mol
Entropy at 298.15 K (vibrations below 60 cm^-1 counted as 60): 476.4 J/(mol K)
Rotational constants (GHz): 2.003, 0.262, 0.235

O=Cc1cccc(/C=C/CBr)c1, C10H9BrO:

Harmonic vibrations (cm^-1): 14, 51, 85, 108, 124, 188, 227, 254, 288, 345, 432, 442, 451, 537, 603, 647, 656, 697, 784, 802, 848, 894, 927, 937, 968, 988, 1001, 1015, 1021, 1091, 1111, 1167, 1173, 1194, 1234, 1264, 1318, 1326, 1345, 1359, 1418, 1471, 1489, 1523, 1635, 1649, 1702, 1757, 2934, 3102, 3147, 3166, 3178, 3181, 3188, 3193, 3208
Zero-point energy: 101.3 kcal/mol
Entropy at 298.15 K (vibrations below 60 cm^-1 counted as 60): 456.0 J/(mol K)
Rotational constants (GHz): 1.863, 0.201, 0.188

O=Cc1cccc(/C=C\CBr)c1, C10H9BrO:

Harmonic vibrations (cm^-1): 37, 46, 86, 118, 147, 215, 224, 261, 318, 404, 441, 446, 465, 533, 621, 662, 667, 713, 779, 791, 828, 908, 931, 941, 953, 996, 1008, 1015, 1025, 1042, 1104, 1164, 1183, 1186, 1239, 1253, 1272, 1328, 1350, 1409, 1438, 1471, 1495, 1523, 1627, 1652, 1688, 1756, 2937, 3112, 3154, 3170, 3174, 3177, 3189, 3198, 3212
Zero-point energy: 101.6 kcal/mol
Entropy at 298.15 K (vibrations below 60 cm^-1 counted as 60): 448.6 J/(mol K)
Rotational constants (GHz): 1.022, 0.373, 0.280